**Calculated bond dissociation enthalpies (isolated molecules, 298.15 K, machine-learned potential, ±2 kJ/mol)**

O=C(OCS)OCB(O)O:

{"bond": "C-S", "radicals_formed": "[CH2]OC(=O)OCB(O)O + sulfanyl radical ([SH])", "bond_dissociation_enthalpy_kj_per_mol": 313.8}
{"bond": "C-O", "radicals_formed": "[O]C(=O)OCB(O)O + [CH2]S", "bond_dissociation_enthalpy_kj_per_mol": 349.7}
{"bond": "C-O", "radicals_formed": "[O]C(=O)OCS + [CH2]B(O)O", "bond_dissociation_enthalpy_kj_per_mol": 359.6}
{"bond": "S-H", "radicals_formed": "O=C(OC[S])OCB(O)O + hydrogen atom ([H])", "bond_dissociation_enthalpy_kj_per_mol": 367.8}
{"bond": "C-H", "radicals_formed": "O=C(O[CH]B(O)O)OCS + hydrogen atom ([H])", "bond_dissociation_enthalpy_kj_per_mol": 386.5}
{"bond": "C-H", "radicals_formed": "O=C(O[CH]S)OCB(O)O + hydrogen atom ([H])", "bond_dissociation_enthalpy_kj_per_mol": 407.4}
{"bond": "C-O", "radicals_formed": "O=[C]OCS + [O]CB(O)O", "bond_dissociation_enthalpy_kj_per_mol": 421.0}
{"bond": "C-O", "radicals_formed": "O=[C]OCB(O)O + [O]CS", "bond_dissociation_enthalpy_kj_per_mol": 430.6}
{"bond": "C-B", "radicals_formed": "[CH2]OC(=O)OCS + O[B]O", "bond_dissociation_enthalpy_kj_per_mol": 432.9}
{"bond": "O-H", "radicals_formed": "[O]B(O)COC(=O)OCS + hydrogen atom ([H])", "bond_dissociation_enthalpy_kj_per_mol": 492.2}
{"bond": "B-O", "radicals_formed": "O=C(OCS)OC[B]O + hydroxyl radical ([OH])", "bond_dissociation_enthalpy_kj_per_mol": 632.3}

O=C(OCS)OCCl:

{"bond": "C-S", "radicals_formed": "[CH2]OC(=O)OCCl + sulfanyl radical ([SH])", "bond_dissociation_enthalpy_kj_per_mol": 314.5}
{"bond": "C-Cl", "radicals_formed": "[CH2]OC(=O)OCS + chlorine atom ([Cl])", "bond_dissociation_enthalpy_kj_per_mol": 346.3}
{"bond": "C-O", "radicals_formed": "[O]C(=O)OCCl + [CH2]S", "bond_dissociation_enthalpy_kj_per_mol": 355.3}
{"bond": "C-O", "radicals_formed": "[O]C(=O)OCS + [CH2]Cl", "bond_dissociation_enthalpy_kj_per_mol": 365.5}
{"bond": "S-H", "radicals_formed": "O=C(OC[S])OCCl + hydrogen atom ([H])", "bond_dissociation_enthalpy_kj_per_mol": 367.6}
{"bond": "C-H", "radicals_formed": "O=C(O[CH]S)OCCl + hydrogen atom ([H])", "bond_dissociation_enthalpy_kj_per_mol": 408.3}
{"bond": "C-O", "radicals_formed": "O=[C]OCS + [O]CCl", "bond_dissociation_enthalpy_kj_per_mol": 414.9}
{"bond": "C-H", "radicals_formed": "O=C(O[CH]Cl)OCS + hydrogen atom ([H])", "bond_dissociation_enthalpy_kj_per_mol": 415.6}
{"bond": "C-O", "radicals_formed": "O=[C]OCCl + [O]CS", "bond_dissociation_enthalpy_kj_per_mol": 427.8}

O=C(OCc1ccc(F)cc1)OCc1ccco1:

{"bond": "C-O", "radicals_formed": "[O]C(=O)OCc1ccc(F)cc1 + [CH2]c1ccco1", "bond_dissociation_enthalpy_kj_per_mol": 306.6}
{"bond": "C-O", "radicals_formed": "[O]C(=O)OCc1ccco1 + [CH2]c1ccc(F)cc1", "bond_dissociation_enthalpy_kj_per_mol": 324.2}
{"bond": "C-H", "radicals_formed": "O=C(O[CH]c1ccco1)OCc1ccc(F)cc1 + hydrogen atom ([H])", "bond_dissociation_enthalpy_kj_per_mol": 361.6}
{"bond": "C-H", "radicals_formed": "O=C(O[CH]c1ccc(F)cc1)OCc1ccco1 + hydrogen atom ([H])", "bond_dissociation_enthalpy_kj_per_mol": 364.3}
{"bond": "C-O", "radicals_formed": "O=[C]OCc1ccco1 + [O]Cc1ccc(F)cc1", "bond_dissociation_enthalpy_kj_per_mol": 428.3}
{"bond": "C-O", "radicals_formed": "O=[C]OCc1ccc(F)cc1 + [O]Cc1ccco1", "bond_dissociation_enthalpy_kj_per_mol": 430.8}
{"bond": "C-C", "radicals_formed": "[CH2]OC(=O)OCc1ccco1 + Fc1cc[c]cc1", "bond_dissociation_enthalpy_kj_per_mol": 432.2}
{"bond": "C-C", "radicals_formed": "[CH2]OC(=O)OCc1ccc(F)cc1 + [c]1ccco1", "bond_dissociation_enthalpy_kj_per_mol": 464.0}
{"bond": "C-H", "radicals_formed": "O=C(OCc1[c]cc(F)cc1)OCc1ccco1 + hydrogen atom ([H])", "bond_dissociation_enthalpy_kj_per_mol": 473.7}
{"bond": "C-H", "radicals_formed": "O=C(OCc1c[c]c(F)cc1)OCc1ccco1 + hydrogen atom ([H])", "bond_dissociation_enthalpy_kj_per_mol": 481.6}
{"bond": "C-H", "radicals_formed": "O=C(OCc1ccc(F)cc1)OCc1cc[c]o1 + hydrogen atom ([H])", "bond_dissociation_enthalpy_kj_per_mol": 500.2}
{"bond": "C-H", "radicals_formed": "O=C(OCc1ccc(F)cc1)OCc1c[c]co1 + hydrogen atom ([H])", "bond_dissociation_enthalpy_kj_per_mol": 501.8}
{"bond": "C-H", "radicals_formed": "O=C(OCc1ccc(F)cc1)OCc1[c]cco1 + hydrogen atom ([H])", "bond_dissociation_enthalpy_kj_per_mol": 504.8}
{"bond": "C-F", "radicals_formed": "O=C(OCc1cc[c]cc1)OCc1ccco1 + fluorine atom ([F])", "bond_dissociation_enthalpy_kj_per_mol": 529.8}

O=C(OCc1ccncc1)OCc1cccs1:

{"bond": "C-O", "radicals_formed": "[O]C(=O)OCc1ccncc1 + [CH2]c1cccs1", "bond_dissociation_enthalpy_kj_per_mol": 313.3}
{"bond": "C-O", "radicals_formed": "[O]C(=O)OCc1cccs1 + [CH2]c1ccncc1", "bond_dissociation_enthalpy_kj_per_mol": 323.1}
{"bond": "C-H", "radicals_formed": "O=C(O[CH]c1cccs1)OCc1ccncc1 + hydrogen atom ([H])", "bond_dissociation_enthalpy_kj_per_mol": 360.3}
{"bond": "C-H", "radicals_formed": "O=C(O[CH]c1ccncc1)OCc1cccs1 + hydrogen atom ([H])", "bond_dissociation_enthalpy_kj_per_mol": 361.2}
{"bond": "C-C", "radicals_formed": "[CH2]OC(=O)OCc1cccs1 + [c]1ccncc1", "bond_dissociation_enthalpy_kj_per_mol": 424.4}
{"bond": "C-O", "radicals_formed": "O=[C]OCc1cccs1 + [O]Cc1ccncc1", "bond_dissociation_enthalpy_kj_per_mol": 425.3}
{"bond": "C-O", "radicals_formed": "O=[C]OCc1ccncc1 + [O]Cc1cccs1", "bond_dissociation_enthalpy_kj_per_mol": 434.0}
{"bond": "C-H", "radicals_formed": "O=C(OCc1c[c]ncc1)OCc1cccs1 + hydrogen atom ([H])", "bond_dissociation_enthalpy_kj_per_mol": 448.6}
{"bond": "C-C", "radicals_formed": "[CH2]OC(=O)OCc1ccncc1 + [c]1cccs1", "bond_dissociation_enthalpy_kj_per_mol": 450.1}
{"bond": "C-H", "radicals_formed": "O=C(OCc1[c]cncc1)OCc1cccs1 + hydrogen atom ([H])", "bond_dissociation_enthalpy_kj_per_mol": 470.6}
{"bond": "C-H", "radicals_formed": "O=C(OCc1ccncc1)OCc1c[c]cs1 + hydrogen atom ([H])", "bond_dissociation_enthalpy_kj_per_mol": 483.7}
{"bond": "C-H", "radicals_formed": "O=C(OCc1ccncc1)OCc1[c]ccs1 + hydrogen atom ([H])", "bond_dissociation_enthalpy_kj_per_mol": 486.6}
{"bond": "C-H", "radicals_formed": "O=C(OCc1ccncc1)OCc1cc[c]s1 + hydrogen atom ([H])", "bond_dissociation_enthalpy_kj_per_mol": 492.2}

O=CCOC(=O)OCC1CC1:

{"bond": "C-O", "radicals_formed": "[CH2]C=O + [O]C(=O)OCC1CC1", "bond_dissociation_enthalpy_kj_per_mol": 333.9}
{"bond": "C-C", "radicals_formed": "formyl radical ([CH]=O) + [CH2]OC(=O)OCC1CC1", "bond_dissociation_enthalpy_kj_per_mol": 339.7}
{"bond": "C-O", "radicals_formed": "[O]C(=O)OCC=O + [CH2]C1CC1", "bond_dissociation_enthalpy_kj_per_mol": 373.3}
{"bond": "C-H", "radicals_formed": "O=C[CH]OC(=O)OCC1CC1 + hydrogen atom ([H])", "bond_dissociation_enthalpy_kj_per_mol": 373.8}
{"bond": "C-H", "radicals_formed": "O=[C]COC(=O)OCC1CC1 + hydrogen atom ([H])", "bond_dissociation_enthalpy_kj_per_mol": 375.1}
{"bond": "C-H", "radicals_formed": "O=CCOC(=O)O[CH]C1CC1 + hydrogen atom ([H])", "bond_dissociation_enthalpy_kj_per_mol": 406.8}
{"bond": "C-C", "radicals_formed": "[CH2]OC(=O)OCC=O + [CH]1CC1", "bond_dissociation_enthalpy_kj_per_mol": 418.8}
{"bond": "C-O", "radicals_formed": "[O]CC=O + O=[C]OCC1CC1", "bond_dissociation_enthalpy_kj_per_mol": 426.4}
{"bond": "C-O", "radicals_formed": "O=[C]OCC=O + [O]CC1CC1", "bond_dissociation_enthalpy_kj_per_mol": 435.2}
{"bond": "C-H", "radicals_formed": "O=CCOC(=O)OC[C]1CC1 + hydrogen atom ([H])", "bond_dissociation_enthalpy_kj_per_mol": 450.3}
{"bond": "C-H", "radicals_formed": "O=CCOC(=O)OCC1[CH]C1 + hydrogen atom ([H])", "bond_dissociation_enthalpy_kj_per_mol": 456.5}

O=CCOC(=O)OCC1CO1:

{"bond": "C-O", "radicals_formed": "[CH2]C=O + [O]C(=O)OCC1CO1", "bond_dissociation_enthalpy_kj_per_mol": 336.0}
{"bond": "C-C", "radicals_formed": "formyl radical ([CH]=O) + [CH2]OC(=O)OCC1CO1", "bond_dissociation_enthalpy_kj_per_mol": 339.1}
{"bond": "C-O", "radicals_formed": "[O]C(=O)OCC=O + [CH2]C1CO1", "bond_dissociation_enthalpy_kj_per_mol": 366.3}
{"bond": "C-H", "radicals_formed": "O=C[CH]OC(=O)OCC1CO1 + hydrogen atom ([H])", "bond_dissociation_enthalpy_kj_per_mol": 375.1}
{"bond": "C-H", "radicals_formed": "O=[C]COC(=O)OCC1CO1 + hydrogen atom ([H])", "bond_dissociation_enthalpy_kj_per_mol": 375.2}
{"bond": "C-C", "radicals_formed": "[CH2]OC(=O)OCC=O + [CH]1CO1", "bond_dissociation_enthalpy_kj_per_mol": 399.4}
{"bond": "C-H", "radicals_formed": "O=CCOC(=O)O[CH]C1CO1 + hydrogen atom ([H])", "bond_dissociation_enthalpy_kj_per_mol": 404.0}
{"bond": "C-O", "radicals_formed": "[O]CC=O + O=[C]OCC1CO1", "bond_dissociation_enthalpy_kj_per_mol": 427.0}
{"bond": "C-O", "radicals_formed": "O=[C]OCC=O + [O]CC1CO1", "bond_dissociation_enthalpy_kj_per_mol": 434.5}
{"bond": "C-H", "radicals_formed": "O=CCOC(=O)OC[C]1CO1 + hydrogen atom ([H])", "bond_dissociation_enthalpy_kj_per_mol": 435.7}
{"bond": "C-H", "radicals_formed": "O=CCOC(=O)OCC1[CH]O1 + hydrogen atom ([H])", "bond_dissociation_enthalpy_kj_per_mol": 437.2}

C#CCCOC=O:

{"bond": "C-C", "radicals_formed": "C#C[CH2] + [CH2]OC=O", "bond_dissociation_enthalpy_kj_per_mol": 327.7}
{"bond": "C-H", "radicals_formed": "C#C[CH]COC=O + hydrogen atom ([H])", "bond_dissociation_enthalpy_kj_per_mol": 376.7}
{"bond": "C-O", "radicals_formed": "C#CC[CH2] + [O]C=O", "bond_dissociation_enthalpy_kj_per_mol": 386.1}
{"bond": "C-H", "radicals_formed": "C#CCCO[C]=O + hydrogen atom ([H])", "bond_dissociation_enthalpy_kj_per_mol": 415.1}
{"bond": "C-H", "radicals_formed": "C#CC[CH]OC=O + hydrogen atom ([H])", "bond_dissociation_enthalpy_kj_per_mol": 415.6}
{"bond": "C-O", "radicals_formed": "C#CCC[O] + formyl radical ([CH]=O)", "bond_dissociation_enthalpy_kj_per_mol": 415.9}
{"bond": "C-C", "radicals_formed": "[C]#C + [CH2]COC=O", "bond_dissociation_enthalpy_kj_per_mol": 524.7}
{"bond": "C-H", "radicals_formed": "[C]#CCCOC=O + hydrogen atom ([H])", "bond_dissociation_enthalpy_kj_per_mol": 558.5}

CC(=O)COC=O:

{"bond": "C-C", "radicals_formed": "acetyl radical (C[C]=O) + [CH2]OC=O", "bond_dissociation_enthalpy_kj_per_mol": 340.4}
{"bond": "C-O", "radicals_formed": "[CH2]C(C)=O + [O]C=O", "bond_dissociation_enthalpy_kj_per_mol": 351.6}
{"bond": "C-C", "radicals_formed": "methyl radical ([CH3]) + O=[C]COC=O", "bond_dissociation_enthalpy_kj_per_mol": 358.0}
{"bond": "C-H", "radicals_formed": "CC(=O)[CH]OC=O + hydrogen atom ([H])", "bond_dissociation_enthalpy_kj_per_mol": 377.5}
{"bond": "C-H", "radicals_formed": "[CH2]C(=O)COC=O + hydrogen atom ([H])", "bond_dissociation_enthalpy_kj_per_mol": 405.0}
{"bond": "C-O", "radicals_formed": "CC(=O)C[O] + formyl radical ([CH]=O)", "bond_dissociation_enthalpy_kj_per_mol": 412.7}
{"bond": "C-H", "radicals_formed": "CC(=O)CO[C]=O + hydrogen atom ([H])", "bond_dissociation_enthalpy_kj_per_mol": 419.6}